**Conformers, calculated (isolated molecules, atoms numbered as in the SMILES, hydrogens last, machine-learned potential, ±0.4 kJ/mol)**

**NC(=O)CC(O)(O)CF**

conformer: shape, energy above the lowest (kJ/mol)
1: H10-N1-C2-O3 -169°; N1-C2-C4-C5 -130°; C2-C4-C5-O6 63°; C4-C5-O6-H14 -163°; C4-C5-O7-H15 38°; hydrogen bond O7-H···O3 1.86 Å, 0.00
2: H10-N1-C2-O3 -5°; N1-C2-C4-C5 -132°; C2-C4-C5-O6 65°; C4-C5-O6-H14 -151°; C4-C5-O7-H15 36°; hydrogen bond O7-H···O3 1.83 Å, 0.66
3: H10-N1-C2-O3 1°; N1-C2-C4-C5 143°; C2-C4-C5-O6 59°; C4-C5-O6-H14 -41°; C4-C5-O7-H15 -163°; hydrogen bond O6-H···O3 1.87 Å, 6.62
4: H10-N1-C2-O3 -8°; N1-C2-C4-C5 -63°; C2-C4-C5-O6 66°; C4-C5-O6-H14 -170°; C4-C5-O7-H15 -66°; hydrogen bond N1-H···O6 2.13 Å, 12.04
5: H10-N1-C2-O3 5°; N1-C2-C4-C5 -159°; C2-C4-C5-O6 -59°; C4-C5-O6-H14 54°; C4-C5-O7-H15 -179°; hydrogen bond O6-H···O3 1.95 Å, 12.33

**O=S(=O)(N[C@H]1C[C@@H]1CNc1cnno1)c1ccncc1**

1: O1-S2-N4-C5 -10°; S2-N4-C5-C6 -144°; C6-C7-C8-N9 -149°; C7-C8-N9-C10 -74°; C8-N9-C10-C11 166°, 0.00
2: O1-S2-N4-C5 48°; S2-N4-C5-C6 -149°; C6-C7-C8-N9 -147°; C7-C8-N9-C10 -172°; C8-N9-C10-C11 166°; hydrogen bond N9-H···O1 2.16 Å, 0.95
3: O1-S2-N4-C5 -145°; S2-N4-C5-C6 -146°; C6-C7-C8-N9 -147°; C7-C8-N9-C10 -177°; C8-N9-C10-C11 -162°; hydrogen bond N9-H···O3 2.10 Å, 2.82

**O=CN1C[C@H]1C(=O)Oc1ccccc1**

1: O1-C2-N3-C4 -123°; C4-C5-C6-O7 15°; C5-C6-O8-C9 -173°; C6-O8-C9-C10 -120°, 0.00
2: O1-C2-N3-C4 47°; C4-C5-C6-O7 46°; C5-C6-O8-C9 179°; C6-O8-C9-C10 115°, 2.81
3: O1-C2-N3-C4 47°; C4-C5-C6-O7 45°; C5-C6-O8-C9 178°; C6-O8-C9-C10 108°, 2.97
4: O1-C2-N3-C4 113°; C4-C5-C6-O7 30°; C5-C6-O8-C9 180°; C6-O8-C9-C10 -122°, 6.38